# Acidities (calculated, gas phase, 298.15 K, ±0.4 kcal/mol)

## C=CCC(F)=NO

ion formed: atom | deprotonation enthalpy (kcal/mol)
- C=CCC(F)=N[O-]: O | 358.3

## O=C1CC(O)CN1

- O=C1CC(O)C[N-]1: N | 356.7
- O=C1CC([O-])CN1: O | 362.7
- O=C1[CH-]C(O)CN1: C | 364.7

## CCc1cccc(NC(=O)CC2CC2)c1

- CCc1cccc([N-]C(=O)CC2CC2)c1: N | 348.7
- CCc1cccc(NC(=O)[CH-]C2CC2)c1: C | 365.7